**Calculated conformers of C=Cc1ncn(C(=O)S)n1 (isolated molecules, atoms numbered as in the SMILES, hydrogens last, machine-learned potential, ±0.4 kJ/mol)**

conformer	shape	ΔE (kJ/mol)
1	C1-C2-C3-N4 0°; C5-N6-C7-O8 0°; N6-C7-S9-H15 0°	0.00
2	C1-C2-C3-N4 0°; C5-N6-C7-O8 0°; N6-C7-S9-H15 -180°	0.26
3	C1-C2-C3-N4 180°; C5-N6-C7-O8 1°; N6-C7-S9-H15 -180°	5.39
4	C1-C2-C3-N4 180°; C5-N6-C7-O8 0°; N6-C7-S9-H15 0°	5.56
5	C1-C2-C3-N4 0°; C5-N6-C7-O8 180°; N6-C7-S9-H15 180°	22.03